Computed enthalpies of isomers (isolated molecules, 298.15 K):

C9H23N3O2SSi (±0.3 kcal/mol)

isomer: enthalpy above the lowest of these (kcal/mol)
- C[C@@H](N)[Si@](C)(CS(N)(=O)=O)C1CCNCC1: 2.1
- C[C@@H](N)[Si@@](C)(CS(N)(=O)=O)C1CCNCC1: 0.0

C15H11N3O2S (±0.3 kcal/mol)

- O/N=C/c1cccc(Sc2ccc3ncccc3c2O)n1: 0.0
- O/N=C\c1cccc(Sc2ccc3ncccc3c2O)n1: 1.5

C13H15N (±0.2 kcal/mol)

- C=CC/C=C(/c1ccncc1)C1CC1: 0.0
- C=CC/C=C(\c1ccncc1)C1CC1: 0.3

C2H6O5S2 (±0.4 kcal/mol)

- CS(=O)(=O)CS(=O)(=O)O: 0.0
- C[S@@](=O)COS(=O)(=O)O: 9.0

C12H24BNO2S (±0.3 kcal/mol)

- CC(C)[C@@H]1CCN[C@@H]2CCS[C@H](B(O)O)[C@H]2C1: 1.1
- CC(C)[C@@H]1CCN[C@@H]2CCS[C@@H](B(O)O)[C@H]2C1: 0.0
- CC(C)[C@@H]1CCN[C@@H]2CCS[C@H](B(O)O)[C@@H]2C1: 0.4
- CC(C)[C@@H]1CCN[C@@H]2CCS[C@@H](B(O)O)[C@@H]2C1: 0.4

C14H16OS (±0.7 kcal/mol)

- OC[C@@H](Cc1ccccc1)Cc1cccs1: 10.8
- Cc1ccc(C[C@@H](CO)c2cccs2)cc1: 7.8
- CC(C)(C)c1ccc(Oc2ccccc2)s1: 16.3
- O=C(c1ccccc1)[C@@H]1CC[C@H]2SCC[C@H]21: 0.0
- Cc1ccc([C@@H](CO)Cc2cccs2)cc1: 8.6